# Calculated proton affinities (isolated molecules, 298.15 K, machine-learned potential, ±0.5 kcal/mol)

## CC(=O)NC=CC=Cc1ccncc1

ion formed: atom | proton affinity (kcal/mol)
CC(=[OH+])NC=CC=Cc1ccncc1: O | 211.1

## COC(=O)C=[O+][O-]

COC(=[OH+])C=[O+][O-]: O | 182.2